Acidities, calculated (isolated molecules, 298.15 K, machine-learned potential, ±3 kJ/mol):

COc1ccc(-c2cc(OC)n[nH]2)cc1

ion formed	atom	deprotonation enthalpy (kJ/mol)
COc1ccc(-c2cc(OC)n[n-]2)cc1	N	1454

COCN(C)C(=O)CS

ion formed	atom	deprotonation enthalpy (kJ/mol)
COCN(C)C(=O)C[S-]	S	1429
COCN(C)C(=O)[CH-]S	C	1503

Nc1cnccc1CO

ion formed	atom	deprotonation enthalpy (kJ/mol)
[NH-]c1cnccc1CO	N	1470
Nc1cnccc1C[O-]	O	1495

CC1CCC(NCc2ncnnc2C(=O)OCC(=O)O)CC1

ion formed	atom	deprotonation enthalpy (kJ/mol)
CC1CCC(NCc2ncnnc2C(=O)OCC(=O)[O-])CC1	O	1347
CC1CCC(NCc2ncnnc2C(=O)O[CH-]C(=O)O)CC1	C	1466

CC(=O)NCc1ccc(OCc2nnno2)cc1

ion formed	atom	deprotonation enthalpy (kJ/mol)
CC(=O)[N-]Cc1ccc(OCc2nnno2)cc1	N	1475
[CH2-]C(=O)NCc1ccc(OCc2nnno2)cc1	C	1543